**Bond dissociation enthalpy by substituent (calculated, isolated molecules, 298.15 K, ±0.02 eV)**

substituent: molecule; product; bond dissociation enthalpy (eV)
4-nitrophenyl: O=C(Cc1ccc([N+](=O)[O-])cc1)SCO; O=[C]SCO + [CH2]c1ccc([N+](=O)[O-])cc1; 3.088
4-cyanophenyl: N#Cc1ccc(CC(=O)SCO)cc1; [CH2]c1ccc(C#N)cc1 + O=[C]SCO; 3.088
dimethylamino: CN(C)CC(=O)SCO; [CH2]N(C)C + O=[C]SCO; 3.320
mercapto: O=C(CS)SCO; O=[C]SCO + [CH2]S; 3.335
oxiranyl: O=C(CC1CO1)SCO; O=[C]SCO + [CH2]C1CO1; 3.532
fluoromethyl: O=C(CCF)SCO; O=[C]SCO + [CH2]CF; 3.673
H: CC(=O)SCO; [CH3] + O=[C]SCO; 3.709

carbamoyl: NC(=O)c1cccc(C(=O)Cc2ccccc2)c1; NC(=O)c1[c]ccc(C(=O)Cc2ccccc2)c1 + [H]; 4.833
isopropyl: CC(C)c1cccc(C(=O)Cc2ccccc2)c1; CC(C)c1[c]ccc(C(=O)Cc2ccccc2)c1 + [H]; 4.881
ethyl: CCc1cccc(C(=O)Cc2ccccc2)c1; CCc1[c]ccc(C(=O)Cc2ccccc2)c1 + [H]; 4.884
hydroxymethyl: O=C(Cc1ccccc1)c1cccc(CO)c1; O=C(Cc1ccccc1)c1cc[c]c(CO)c1 + [H]; 4.885
vinyl: C=Cc1cccc(C(=O)Cc2ccccc2)c1; C=Cc1[c]ccc(C(=O)Cc2ccccc2)c1 + [H]; 4.885
mercapto: O=C(Cc1ccccc1)c1cccc(S)c1; O=C(Cc1ccccc1)c1cc[c]c(S)c1 + [H]; 4.906
methoxy: COc1cccc(C(=O)Cc2ccccc2)c1; COc1[c]ccc(C(=O)Cc2ccccc2)c1 + [H]; 4.919
hydroxy: O=C(Cc1ccccc1)c1cccc(O)c1; O=C(Cc1ccccc1)c1cc[c]c(O)c1 + [H]; 4.946
ethynyl: C#Cc1cccc(C(=O)Cc2ccccc2)c1; C#Cc1[c]ccc(C(=O)Cc2ccccc2)c1 + [H]; 4.946
bromo: O=C(Cc1ccccc1)c1cccc(Br)c1; O=C(Cc1ccccc1)c1cc[c]c(Br)c1 + [H]; 4.949
cyano: N#Cc1cccc(C(=O)Cc2ccccc2)c1; N#Cc1[c]ccc(C(=O)Cc2ccccc2)c1 + [H]; 4.972
nitro: O=C(Cc1ccccc1)c1cccc([N+](=O)[O-])c1; O=C(Cc1ccccc1)c1cc[c]c([N+](=O)[O-])c1 + [H]; 5.019